Reaction enthalpies from bond strengths, calculated (isolated molecules, 298.15 K, bond dissociation enthalpies in kJ/mol, machine-learned potential, ±3 kJ/mol):

CN(C)c1c[nH]c2cc([N+](=O)[O-])ccc12 + ammonia, N -> CN(C)c1c[nH]c2cc(N)ccc12 + O=[NH+][O-]: ΔH 39.0 kJ/mol
  broken: C-N in CN(C)c1c[nH]c2cc([N+](=O)[O-])ccc12 316.5, N-H in ammonia, N 448.6
  formed: C-N in CN(C)c1c[nH]c2cc(N)ccc12 431.6, N-H in O=[NH+][O-] 294.5

CN(C)c1ccc2c(C(=O)O)c[nH]c2c1 + hydrogen chloride, Cl -> CN(C)c1ccc2c(C(=O)O)c(Cl)[nH]c2c1 + hydrogen, [H][H]: ΔH 78.8 kJ/mol
  broken: C-H in CN(C)c1ccc2c(C(=O)O)c[nH]c2c1 503.5, Cl-H in hydrogen chloride, Cl 431.1
  formed: C-Cl in CN(C)c1ccc2c(C(=O)O)c(Cl)[nH]c2c1 420.4, H-H in hydrogen, [H][H] 435.4